Electron affinities of radicals (calculated, gas phase, 298.15 K, ±0.02 eV):

radical: anion, electron affinity (eV)
[CH2]C(=O)c1cc(C(N)=O)n[nH]1: [CH2-]C(=O)c1cc(C(N)=O)n[nH]1, 2.617
CC(=O)c1cc(C([NH])=O)n[nH]1: CC(=O)c1cc(C([NH-])=O)n[nH]1, 3.125
CC(=O)C1=CC(C(N)=O)=N[N]1: CC(=O)c1cc(C(N)=O)n[n-]1, 4.073
[CH2]C(=O)c1cc(C)[nH]n1: [CH2-]C(=O)c1cc(C)[nH]n1, 1.733
[CH2]C(=O)c1cc(C2CC2)n[nH]1: [CH2-]C(=O)c1cc(C2CC2)n[nH]1, 2.363
[CH2]C(=O)c1cc(C=O)[nH]n1: [CH2-]C(=O)c1cc(C=O)[nH]n1, 2.170
CC(=O)C1=N[N]C(C=O)=C1: CC(=O)c1cc(C=O)[n-]n1, 4.203